Relaxed molecules: calculated positions (Å); atoms in the order of the SMILES, hydrogens last

## O=C=C(Br)Cc1cccs1

Angles: O1–C2–C3 180°, C2–C3–Br4 116°, C2–C3–C5 125°, Br4–C3–C5 120°, C3–C5–C6 114°, C5–C6–C7 127°, C5–C6–S10 122°, C7–C6–S10 111°, C6–C7–C8 113°, C7–C8–C9 112°, C8–C9–S10 112°, C6–S10–C9 92°

atom	x (Å)	y (Å)	z (Å)
O1	-1.481	-3.942	0.745
C2	-1.224	-2.983	0.139
C3	-0.926	-1.901	-0.545
Br4	-2.326	-1.169	-1.578
C5	0.415	-1.227	-0.529
C6	0.378	0.166	0.021
C7	0.807	1.312	-0.587
C8	0.640	2.468	0.226
C9	0.080	2.172	1.434
S10	-0.246	0.498	1.589
H11	0.809	-1.179	-1.547
H12	1.100	-1.850	0.050
H13	1.225	1.323	-1.583
H14	0.915	3.467	-0.074
H15	-0.167	2.844	2.238

## C=CO[C@@H](Br)/C=C/c1ccc(F)cc1

Angles: C1–C2–O3 128°, C2–O3–C4 118°, O3–C4–Br5 111°, O3–C4–C6 111°, Br5–C4–C6 107°, C4–C6–C7 124°, C6–C7–C8 126°, C7–C8–C9 119°, C7–C8–C14 123°, C9–C8–C14 118°, C8–C9–C10 121°, C9–C10–C11 118°, C10–C11–F12 119°, C10–C11–C13 122°, F12–C11–C13 119°, C11–C13–C14 119°, C8–C14–C13 121°

atom	x (Å)	y (Å)	z (Å)
C1	3.257	2.938	2.238
C2	3.062	1.639	2.031
O3	2.183	1.051	1.164
C4	1.299	1.862	0.492
Br5	2.200	2.817	-1.020
C6	0.186	1.078	-0.095
C7	0.085	-0.251	0.006
C8	-0.985	-1.071	-0.570
C9	-1.120	-2.394	-0.143
C10	-2.117	-3.220	-0.646
C11	-2.977	-2.703	-1.596
F12	-3.941	-3.491	-2.099
C13	-2.870	-1.402	-2.058
C14	-1.870	-0.592	-1.542
H15	2.748	3.717	1.695
H16	3.989	3.226	2.975
H17	3.615	0.876	2.557
H18	0.954	2.686	1.116
H19	-0.552	1.670	-0.619
H20	0.844	-0.782	0.564
H21	-0.435	-2.781	0.600
H22	-2.228	-4.242	-0.318
H23	-3.554	-1.046	-2.814
H24	-1.769	0.417	-1.917

## C/N=C(\C)SC

Angles: C1–N2–C3 117°, N2–C3–C4 126°, N2–C3–S5 120°, C4–C3–S5 113°, C3–S5–C6 100°

atom	x (Å)	y (Å)	z (Å)
C1	-1.010	-1.664	0.447
N2	-0.091	-0.542	0.581
C3	-0.018	0.267	-0.396
C4	-0.787	0.179	-1.687
S5	1.061	1.652	-0.326
C6	1.781	1.419	1.301
H7	-0.956	-2.271	1.346
H8	-2.042	-1.329	0.322
H9	-0.757	-2.296	-0.409
H10	-0.542	1.002	-2.353
H11	-0.561	-0.760	-2.192
H12	-1.858	0.198	-1.486
H13	2.473	2.244	1.453
H14	1.002	1.431	2.057
H15	2.307	0.470	1.343

## C=C(/C=C\c1ccc(F)cc1)B(O)O

Angles: C1–C2–C3 119°, C1–C2–B12 119°, C3–C2–B12 122°, C2–C3–C4 127°, C3–C4–C5 127°, C4–C5–C6 122°, C4–C5–C11 120°, C6–C5–C11 118°, C5–C6–C7 121°, C6–C7–C8 119°, C7–C8–F9 119°, C7–C8–C10 122°, F9–C8–C10 119°, C8–C10–C11 118°, C5–C11–C10 121°, C2–B12–O13 122°, C2–B12–O14 122°, O13–B12–O14 116°

atom	x (Å)	y (Å)	z (Å)
C1	2.257	0.277	2.548
C2	1.650	-0.003	1.380
C3	1.975	0.812	0.199
C4	1.192	1.055	-0.868
C5	-0.211	0.660	-1.047
C6	-1.123	0.661	0.013
C7	-2.441	0.267	-0.175
C8	-2.842	-0.118	-1.440
F9	-4.114	-0.500	-1.630
C10	-1.981	-0.105	-2.522
C11	-0.668	0.295	-2.317
B12	0.777	-1.321	1.277
O13	0.791	-2.108	0.171
O14	0.037	-1.784	2.322
H15	2.101	-0.330	3.432
H16	2.943	1.110	2.651
H17	2.966	1.252	0.189
H18	1.627	1.617	-1.686
H19	-0.803	0.994	0.991
H20	-3.152	0.261	0.638
H21	-2.340	-0.401	-3.497
H22	0.019	0.311	-3.153
H23	1.301	-1.720	-0.542
H24	0.036	-1.179	3.064

## C=C[C@H](C[C@H](C=C)C(=O)O)[S@](C)=O

Angles: C1–C2–C3 124°, C2–C3–C4 112°, C2–C3–S11 107°, C4–C3–S11 110°, C3–C4–C5 113°, C4–C5–C6 110°, C4–C5–C8 111°, C6–C5–C8 111°, C5–C6–C7 126°, C5–C8–O9 125°, C5–C8–O10 112°, O9–C8–O10 122°, C3–S11–C12 98°, C3–S11–O13 107°, C12–S11–O13 107°

atom	x (Å)	y (Å)	z (Å)
C1	0.828	0.364	-3.046
C2	-0.230	0.001	-2.322
C3	-0.587	0.605	-1.001
C4	-0.616	-0.435	0.115
C5	0.764	-1.028	0.404
C6	0.639	-2.151	1.401
C7	0.973	-2.091	2.689
C8	1.705	0.035	0.916
O9	1.377	1.037	1.501
O10	2.991	-0.263	0.659
S11	-2.240	1.382	-1.192
C12	-2.227	2.347	0.324
O13	-3.244	0.301	-1.015
H14	1.047	-0.106	-3.993
H15	1.502	1.139	-2.705
H16	-0.894	-0.780	-2.680
H17	0.095	1.426	-0.764
H18	-0.991	-0.001	1.040
H19	-1.304	-1.233	-0.168
H20	1.198	-1.427	-0.515
H21	0.194	-3.057	1.007
H22	1.406	-1.203	3.130
H23	0.813	-2.938	3.340
H24	3.520	0.443	1.053
H25	-3.190	2.853	0.364
H26	-1.423	3.079	0.272
H27	-2.111	1.700	1.188

## CC[C@@H]1CC[C@H](CCl)C1=O

Angles: C1–C2–C3 113°, C2–C3–C4 114°, C2–C3–C9 109°, C4–C3–C9 104°, C3–C4–C5 105°, C4–C5–C6 104°, C5–C6–C7 118°, C5–C6–C9 104°, C7–C6–C9 112°, C6–C7–Cl8 112°, C3–C9–C6 110°, C3–C9–O10 126°, C6–C9–O10 125°

atom	x (Å)	y (Å)	z (Å)
C1	-0.997	-0.872	-2.674
C2	-1.013	-0.028	-1.409
C3	0.395	0.338	-0.924
C4	1.172	-0.839	-0.323
C5	0.764	-0.860	1.159
C6	0.683	0.618	1.534
C7	-0.191	1.012	2.702
Cl8	-1.878	0.454	2.483
C9	0.269	1.312	0.237
O10	-0.116	2.453	0.165
H11	-0.487	-1.823	-2.520
H12	-2.010	-1.091	-3.006
H13	-0.484	-0.347	-3.481
H14	-1.557	0.901	-1.589
H15	-1.548	-0.551	-0.612
H16	0.928	0.825	-1.743
H17	0.962	-1.782	-0.822
H18	2.245	-0.657	-0.404
H19	-0.218	-1.317	1.273
H20	1.467	-1.415	1.778
H21	1.692	0.991	1.754
H22	0.159	0.578	3.634
H23	-0.237	2.094	2.787